Distorted molecules, calculated positions (Å) and forces (eV/Å, ±0.009). Atoms in the order of the SMILES, hydrogens last

## CS(=O)(=O)CCC#N

Energy above the relaxed shape: 3.785 eV

atom x y z Fx Fy Fz
C1 0.124 -1.298 -1.318 3.429 5.615 -2.176
S2 1.206 -0.788 0.083 -15.155 -0.133 2.557
O3 2.436 -0.737 -0.376 10.841 0.185 -2.981
O4 0.653 -1.641 1.130 1.761 0.677 0.038
C5 0.593 1.000 0.517 -0.305 -3.780 -2.091
C6 -0.892 0.878 1.025 9.127 3.810 8.389
C7 -1.931 0.889 0.273 -8.798 -2.584 -8.571
N8 -2.781 0.660 -0.544 2.531 1.234 2.832
H9 0.681 -2.119 -1.611 0.231 -2.182 -0.844
H10 0.485 -0.380 -2.239 -1.313 -2.736 2.588
H11 -0.925 -1.275 -1.232 -0.975 -0.355 0.471
H12 0.655 1.519 -0.417 0.249 0.494 -0.369
H13 1.486 1.094 1.107 -0.458 1.374 1.364
H14 -0.922 1.953 1.531 -0.189 -1.739 -0.307
H15 -0.779 0.208 1.914 -0.977 0.118 -0.901

Bond to hydrogen, length, relaxed length, force on H away from its neighbour:
C1–H9 1.034 1.087 2.095
C1–H10 1.350 1.087 -3.979
C1–H11 1.053 1.085 1.002
C5–H12 1.070 1.088 0.576
C5–H13 1.074 1.091 0.489
C6–H14 1.189 1.090 -1.699
C6–H15 1.119 1.089 -0.885

## C[C@@H](O)CP(=O)(O)O

Energy above the relaxed shape: 3.572 eV

atom x y z Fx Fy Fz
C1 -1.863 0.735 -1.104 -4.486 -4.157 0.670
C2 -0.601 0.156 -0.780 3.495 4.714 -2.109
O3 0.257 1.457 -0.921 -1.247 -2.991 9.005
C4 -0.366 -0.365 0.524 1.617 -1.605 3.737
P5 1.480 -0.923 0.817 -7.506 12.605 10.956
O6 1.911 -1.758 -0.088 5.801 -10.243 -10.985
O7 1.404 -1.473 2.324 -1.085 4.125 -1.072
O8 2.198 0.551 0.974 2.506 -6.697 3.707
H9 -2.553 -0.227 -1.191 0.640 1.910 -0.221
H10 -1.840 1.227 -2.003 -0.080 0.943 -2.143
H11 -2.371 1.341 -0.380 0.398 0.346 0.696
H12 -0.095 -0.353 -1.557 -0.414 -1.587 -0.747
H13 0.508 1.814 -1.659 1.630 2.156 -7.131
H14 -0.651 0.328 1.406 0.189 -1.098 -1.582
H15 -0.935 -1.324 0.559 0.219 0.620 0.427
H16 1.722 -2.301 2.486 1.389 -3.354 0.331
H17 1.812 1.189 0.518 -3.065 4.310 -3.537

Bond to hydrogen, length, relaxed length, force on H away from its neighbour:
C1–H9 1.187 1.090 -1.904
C1–H10 1.025 1.090 2.330
C1–H11 1.072 1.089 0.477
C2–H12 1.058 1.093 1.114
O3–H13 0.857 0.959 7.513
C4–H14 1.157 1.091 -1.910
C4–H15 1.116 1.090 -0.631
O7–H16 0.902 0.961 3.629
O8–H17 0.874 0.972 6.345